# Bond dissociation enthalpies (calculated, isolated molecules, 298.15 K, some bonds left out, ±0.02 eV)

## Nc1cnc(N)cn1

bond: radicals formed | bond dissociation enthalpy (eV)
- N-H: [NH]c1cnc(N)cn1 + [H] (hydrogen atom) | 3.852
- C-N: [NH2] (amino radical) + Nc1cn[c]cn1 | 4.497
- C-H: Nc1[c]nc(N)cn1 + [H] (hydrogen atom) | 4.618

## CC(=O)CN=C=S

- C-N: [CH2]C(C)=O + [N]=C=S | 2.875
- C-C: C[C]=O (acetyl radical) + [CH2]N=C=S | 3.140
- C-H: CC(=O)[CH]N=C=S + [H] (hydrogen atom) | 3.557
- C-C: [CH3] (methyl radical) + O=[C]CN=C=S | 3.683
- C-H: [CH2]C(=O)CN=C=S + [H] (hydrogen atom) | 4.173

## NC(=O)C1CCN(C(N)=O)C1

- C-C: N[C]=O + NC(=O)N1C[CH]CC1 | 3.787
- C-N: NC(=O)C1CC[N]C1 + N[C]=O | 3.908
- C-H: NC(=O)C1[CH]N(C(N)=O)CC1 + [H] (hydrogen atom) | 4.015
- C-H: NC(=O)C1C[CH]N(C(N)=O)C1 + [H] (hydrogen atom) | 4.036
- C-H: NC(=O)[C]1CCN(C(N)=O)C1 + [H] (hydrogen atom) | 4.053
- C-N: NC(=O)C1CCN([C]=O)C1 + [NH2] (amino radical) | 4.265
- C-H: NC(=O)C1[CH]CN(C(N)=O)C1 + [H] (hydrogen atom) | 4.342
- C-N: [NH2] (amino radical) + NC(=O)N1CCC([C]=O)C1 | 4.367
- N-H: [NH]C(=O)N1CCC(C(N)=O)C1 + [H] (hydrogen atom) | 4.739
- N-H: [NH]C(=O)C1CCN(C(N)=O)C1 + [H] (hydrogen atom) | 4.953

## NCCC(=O)c1cccc([N+](=O)[O-])c1

- C-N: NCCC(=O)c1c[c]ccc1 + O=[N+][O-] | 3.161
- C-C: [CH2]N + [CH2]C(=O)c1cccc([N+](=O)[O-])c1 | 3.395
- C-N: [NH2] (amino radical) + [CH2]CC(=O)c1cccc([N+](=O)[O-])c1 | 3.770
- C-C: [CH2]CN + O=[C]c1cccc([N+](=O)[O-])c1 | 3.785
- C-H: N[CH]CC(=O)c1cccc([N+](=O)[O-])c1 + [H] (hydrogen atom) | 4.029
- C-H: NC[CH]C(=O)c1cccc([N+](=O)[O-])c1 + [H] (hydrogen atom) | 4.043
- C-C: NCC[C]=O + O=[N+]([O-])c1c[c]ccc1 | 4.274
- N-H: [NH]CCC(=O)c1cccc([N+](=O)[O-])c1 + [H] (hydrogen atom) | 4.376
- C-H: NCCC(=O)c1[c]ccc([N+](=O)[O-])c1 + [H] (hydrogen atom) | 4.903
- C-H: NCCC(=O)c1c[c]cc([N+](=O)[O-])c1 + [H] (hydrogen atom) | 4.923
- C-H: NCCC(=O)c1[c]c([N+](=O)[O-])ccc1 + [H] (hydrogen atom) | 4.972
- C-H: NCCC(=O)c1cc[c]c([N+](=O)[O-])c1 + [H] (hydrogen atom) | 5.019

## O=C(OO)c1ccc(S)cc1

- O-O: [O]C(=O)c1ccc(S)cc1 + [OH] (hydroxyl radical) | 1.969
- C-O: O=[C]c1ccc(S)cc1 + [O]O | 3.568
- S-H: O=C(OO)c1ccc([S])cc1 + [H] (hydrogen atom) | 3.569
- C-S: O=C(OO)c1cc[c]cc1 + [SH] (sulfanyl radical) | 3.830
- O-H: [O]OC(=O)c1ccc(S)cc1 + [H] (hydrogen atom) | 4.216
- C-H: O=C(OO)c1c[c]c(S)cc1 + [H] (hydrogen atom) | 4.917
- C-H: O=C(OO)c1[c]cc(S)cc1 + [H] (hydrogen atom) | 4.946

## COC1CCC(=O)C(Cl)C1

- C-Cl: COC1C[CH]C(=O)CC1 + [Cl] (chlorine atom) | 3.224
- C-O: [CH3] (methyl radical) + [O]C1CCC(=O)C(Cl)C1 | 3.678
- C-O: C[O] (methoxy radical) + O=C1CC[CH]CC1Cl | 3.748
- C-H: COC1CCC(=O)[C](Cl)C1 + [H] (hydrogen atom) | 3.805
- C-H: COC1C[CH]C(=O)C(Cl)C1 + [H] (hydrogen atom) | 4.012
- C-H: [CH2]OC1CCC(=O)C(Cl)C1 + [H] (hydrogen atom) | 4.154
- C-H: CO[C]1CCC(=O)C(Cl)C1 + [H] (hydrogen atom) | 4.160
- C-H: COC1[CH]C(Cl)C(=O)CC1 + [H] (hydrogen atom) | 4.273
- C-H: COC1[CH]CC(=O)C(Cl)C1 + [H] (hydrogen atom) | 4.305

## CC(C)(C)C1CCC(OC(F)(F)F)CC1C(N)=O

- C-C: C[C](C)C (tert-butyl radical) + NC(=O)C1[CH]CCC(OC(F)(F)F)C1 | 3.562
- C-C: [CH3] (methyl radical) + C[C](C)C1CCC(OC(F)(F)F)CC1C(N)=O | 3.605
- C-C: CC(C)(C)C1[CH]CC(OC(F)(F)F)CC1 + N[C]=O | 3.627
- C-H: CC(C)(C)C1CCC(OC(F)(F)F)C[C]1C(N)=O + [H] (hydrogen atom) | 4.097
- C-H: CC(C)(C)[C]1CCC(OC(F)(F)F)CC1C(N)=O + [H] (hydrogen atom) | 4.133
- C-H: CC(C)(C)C1[CH]CC(OC(F)(F)F)CC1C(N)=O + [H] (hydrogen atom) | 4.267
- C-N: CC(C)(C)C1CCC(OC(F)(F)F)CC1[C]=O + [NH2] (amino radical) | 4.276
- C-H: CC(C)(C)C1CC[C](OC(F)(F)F)CC1C(N)=O + [H] (hydrogen atom) | 4.321
- C-H: CC(C)(C)C1CCC(OC(F)(F)F)[CH]C1C(N)=O + [H] (hydrogen atom) | 4.344
- C-H: CC(C)(C)C1C[CH]C(OC(F)(F)F)CC1C(N)=O + [H] (hydrogen atom) | 4.346
- C-H: [CH2]C(C)(C)C1CCC(OC(F)(F)F)CC1C(N)=O + [H] (hydrogen atom) | 4.391
- C-O: CC(C)(C)C1CC[CH]CC1C(N)=O + [O]C(F)(F)F | 4.405
- C-O: CC(C)(C)C1CCC([O])CC1C(N)=O + F[C](F)F | 4.586
- N-H: CC(C)(C)C1CCC(OC(F)(F)F)CC1C([NH])=O + [H] (hydrogen atom) | 4.878
- C-F: CC(C)(C)C1CCC(O[C](F)F)CC1C(N)=O + [F] (fluorine atom) | 5.541

## COC(=O)C1CCN(c2ccccc2)CC1

- C-O: [CH3] (methyl radical) + [O]C(=O)C1CCN(c2ccccc2)CC1 | 3.818
- C-H: COC(=O)C1C[CH]N(c2ccccc2)CC1 + [H] (hydrogen atom) | 3.917
- C-H: COC(=O)[C]1CCN(c2ccccc2)CC1 + [H] (hydrogen atom) | 3.956
- C-C: CO[C]=O + [CH]1CCN(c2ccccc2)CC1 | 4.028
- C-N: COC(=O)C1CC[N]CC1 + [c]1ccccc1 (phenyl radical) | 4.160
- C-H: [CH2]OC(=O)C1CCN(c2ccccc2)CC1 + [H] (hydrogen atom) | 4.305
- C-O: C[O] (methoxy radical) + O=[C]C1CCN(c2ccccc2)CC1 | 4.345
- C-H: COC(=O)C1[CH]CN(c2ccccc2)CC1 + [H] (hydrogen atom) | 4.389
- C-H: COC(=O)C1CCN(c2[c]cccc2)CC1 + [H] (hydrogen atom) | 4.834
- C-H: COC(=O)C1CCN(c2c[c]ccc2)CC1 + [H] (hydrogen atom) | 4.871
- C-H: COC(=O)C1CCN(c2cc[c]cc2)CC1 + [H] (hydrogen atom) | 4.920